**Reaction enthalpies from bond strengths (calculated, isolated molecules, 298.15 K, bond dissociation enthalpies in kcal/mol, machine-learned potential, ±0.5 kcal/mol)**

CS(=O)(=O)c1cscc1CN + ammonia (N) → hydrazine (NN) + Cc1cscc1S(C)(=O)=O: ΔH 26.4 kcal/mol
  broken: N-C in CS(=O)(=O)c1cscc1CN 75.3, N-H in ammonia (N) 107.2
  formed: N-N in hydrazine (NN) 65.4, C-H in Cc1cscc1S(C)(=O)=O 90.7